**Bonds broken and formed, calculated (isolated molecules, 298.15 K, bond dissociation enthalpies in kJ/mol, ±2 kJ/mol)**

C=C(C)C1C(=O)NC1c1ccc(F)cc1 + chlorine, ClCl → C=C(C)Cl + O=C1NC(c2ccc(F)cc2)C1Cl; broken C-C in C=C(C)C1C(=O)NC1c1ccc(F)cc1 420, Cl-Cl in chlorine, ClCl 242; formed C-Cl in C=C(C)Cl 393, C-Cl in O=C1NC(c2ccc(F)cc2)C1Cl 345; ΔH 662 - 738 = -76 kJ/mol

CC(CBr)CC#N + hydrogen bromide, Br → N#CCC(Br)CBr + methane, C; broken C-C in CC(CBr)CC#N 369, Br-H in hydrogen bromide, Br 365; formed C-Br in N#CCC(Br)CBr 281, C-H in methane, C 438; ΔH 734 - 719 = 15 kJ/mol